## Calculated conformers (isolated molecules, atoms numbered as in the SMILES, hydrogens last, from a machine-learned potential, ±0.1 kcal/mol)

### CS(=O)(=O)c1c(C#N)ncnc1/C=N/c1ccccc1S(N)(=O)=O

conformer: shape, relative energy (kcal/mol)
1: C1-S2-C5-C6 90°; N11-C12-C13-N14 -133°; C13-N14-C15-C16 -44°; C19-C20-S21-N22 115°; C20-S21-N22-H34 -70°; hydrogen bond N22-H···O4 1.88 Å, 0.00
2: C1-S2-C5-C6 -80°; N11-C12-C13-N14 62°; C13-N14-C15-C16 51°; C19-C20-S21-N22 123°; C20-S21-N22-H34 55°; hydrogen bond N22-H···N14 2.27 Å, 0.67
3: C1-S2-C5-C6 -85°; N11-C12-C13-N14 164°; C13-N14-C15-C16 -28°; C19-C20-S21-N22 -117°; C20-S21-N22-H34 75°; hydrogen bond N22-H···O3 2.03 Å, 1.61
4: C1-S2-C5-C6 91°; N11-C12-C13-N14 -135°; C13-N14-C15-C16 42°; C19-C20-S21-N22 -123°; C20-S21-N22-H34 -110°, 2.60
5: C1-S2-C5-C6 91°; N11-C12-C13-N14 -138°; C13-N14-C15-C16 47°; C19-C20-S21-N22 -4°; C20-S21-N22-H34 -115°, 3.53

### CS(=O)(=O)c1c(C#N)ncnc1/C=N\c1ccccc1S(N)(=O)=O

1: C1-S2-C5-C6 57°; N11-C12-C13-N14 -48°; C13-N14-C15-C16 104°; C19-C20-S21-N22 135°; C20-S21-N22-H34 77°; hydrogen bond N22-H···O4 2.26 Å, 0.00
2: C1-S2-C5-C6 -66°; N11-C12-C13-N14 43°; C13-N14-C15-C16 -100°; C19-C20-S21-N22 -124°; C20-S21-N22-H34 -60°, 0.06
3: C1-S2-C5-C6 76°; N11-C12-C13-N14 46°; C13-N14-C15-C16 -107°; C19-C20-S21-N22 -134°; C20-S21-N22-H34 61°; hydrogen bond N22-H···O3 2.23 Å, 3.86
4: C1-S2-C5-C6 76°; N11-C12-C13-N14 10°; C13-N14-C15-C16 85°; C19-C20-S21-N22 116°; C20-S21-N22-H34 101°, 7.44

### N[C@@H]1CS[C@@H](Cl)C1

1: H8-N1-C2-C3 -65°, 0.00
2: H8-N1-C2-C3 -173°, 0.13
3: H8-N1-C2-C3 -69°, 0.80
4: H8-N1-C2-C3 172°, 1.06

### N[C@@H]1CS[C@H](Cl)C1

1: H8-N1-C2-C3 -58°, 0.00
2: H8-N1-C2-C3 -63°, 0.93
3: H8-N1-C2-C3 -174°, 1.27
4: H8-N1-C2-C3 -73°, 2.43